Bonds broken and formed, calculated (gas phase, 298.15 K, bond dissociation enthalpies in kJ/mol, from a machine-learned potential, ±2 kJ/mol)

CSc1cnc(C(=O)O)nc1 + ClCl -> CSc1cnc(Cl)nc1 + O=C(O)Cl: ΔH -84.7 kJ/mol
  broken: C-C in CSc1cnc(C(=O)O)nc1 418.0, Cl-Cl in ClCl 242.0
  formed: C-Cl in CSc1cnc(Cl)nc1 392.7, C-Cl in O=C(O)Cl 352.0